## Rocket cut from potassium bromide, K17Br17, computed

Root-mean-square spreads of the atoms along three axes (Å): as cut 6.4 × 2.7 × 2.6, relaxed 6.3 × 2.7 × 1.9

Energy released: 5.2 eV, ±2%

As cut (Å):
K (-3.22, -6.40, -3.19); Br (-3.20, -3.18, -3.18); Br (-3.24, 3.21, -3.19); K (-3.19, 6.40, -3.18); K (-0.03, -3.24, -3.19); Br (-0.05, -3.21, 0.03); Br (-0.02, 0.01, -3.20); K (0.00, 0.01, 0.01); Br (-0.02, 0.01, 3.20); K (-0.01, -0.04, 6.42); Br (-0.02, 0.03, 9.61); K (0.02, -0.03, 12.77); Br (0.01, 0.02, 16.00); K (-0.01, 3.19, -3.17); Br (-0.02, 3.19, 0.01); K (-0.02, 3.18, 3.21); Br (0.00, 3.21, 6.44); K (-0.01, 3.24, 9.62); Br (-0.01, 3.19, 12.80); Br (-0.01, 6.41, -3.20); K (3.17, 0.00, -3.20); Br (3.18, 0.01, 0.01); K (3.22, 0.02, 3.16); Br (3.19, 0.00, 6.44); K (3.20, -0.01, 9.61); Br (3.22, -0.02, 12.78); K (3.21, 0.03, 15.99); K (3.21, 3.23, -0.02); Br (3.21, 3.20, 3.18); K (3.21, 3.22, 6.40); Br (3.21, 3.19, 9.56); K (3.23, 3.15, 12.81); Br (6.43, 0.00, -3.18); K (9.63, 0.02, -3.21)

Relaxed (Å):
K -2.40 -4.32 0.15
Br -3.75 -3.52 -2.37
Br -1.02 5.43 -5.19
K 1.77 6.37 -5.06
K -1.21 -2.19 -3.40
Br 0.26 -3.01 -0.62
Br 0.56 0.36 -3.05
K 0.13 0.17 0.14
Br 0.04 -0.03 3.30
K 0.20 -0.01 6.46
Br 0.22 -0.25 9.60
K 0.14 -0.34 12.79
Br 0.60 -2.74 14.68
K -0.45 3.43 -2.92
Br -0.52 3.30 0.26
K -0.44 3.14 3.42
Br -0.43 3.11 6.59
K -0.28 2.91 9.77
Br -0.23 2.81 12.90
Br 2.76 4.47 -2.84
K 3.05 -2.00 -1.68
Br 3.34 0.72 0.04
K 3.17 0.63 3.24
Br 3.37 0.43 6.39
K 3.31 0.35 9.55
Br 3.59 0.16 12.73
K 3.50 -2.29 14.59
K 2.59 3.86 0.27
Br 2.71 3.79 3.40
K 2.73 3.56 6.55
Br 2.92 3.52 9.70
K 2.80 3.21 12.80
Br 4.84 -1.25 -3.98
K 3.61 1.42 -3.25

## Stick-man cut from copper, Cu48

Root-mean-square spreads of the atoms along three axes (Å): as cut 5.4 × 3.1 × 1.1, relaxed 2.5 × 2.3 × 1.9

Energy released: 25.0 eV, error not measured

As cut (Å):
Cu (-7.21, 0.03, 3.62); Cu (-5.37, -1.81, -7.20); Cu (-5.38, -1.80, -3.59); Cu (-5.40, -1.83, 3.60); Cu (-5.36, 0.01, -5.39); Cu (-5.39, 0.01, 1.81); Cu (-5.35, -0.03, 5.40); Cu (-3.59, -1.80, -5.43); Cu (-3.59, -1.78, -1.78); Cu (-3.61, 0.04, -7.20); Cu (-3.58, 0.02, -3.56); Cu (-3.62, 0.01, -0.03); Cu (-3.60, -0.01, 3.59); Cu (-1.77, -1.81, -3.61); Cu (-1.80, -1.79, 0.03); Cu (-1.81, -1.77, 3.58); Cu (-1.81, -1.80, 7.18); Cu (-1.78, -1.83, 10.80); Cu (-1.78, -0.02, -1.78); Cu (-1.80, 0.01, 1.77); Cu (-1.81, 0.02, 5.40); Cu (-1.77, 0.02, 8.98); Cu (-1.77, 1.81, -0.01); Cu (0.04, -1.76, -1.76); Cu (0.01, -1.84, 1.79); Cu (0.05, -1.80, 5.36); Cu (0.03, -1.85, 8.97); Cu (0.00, 0.01, -3.58); Cu (-0.03, -0.02, 0.03); Cu (-0.00, 0.01, 3.63); Cu (0.01, 0.00, 7.19); Cu (0.01, 0.03, 10.77); Cu (0.03, 1.78, 8.96); Cu (1.81, -1.83, -3.56); Cu (1.76, -1.80, -0.01); Cu (1.81, -1.76, 7.18); Cu (1.81, 0.03, -5.41); Cu (1.81, 0.02, -1.78); Cu (1.77, 0.01, 5.37); Cu (1.78, -0.01, 8.99); Cu (1.78, 1.81, -3.60); Cu (3.59, -1.76, -5.37); Cu (3.59, -0.01, -7.21); Cu (3.60, -0.06, -3.60); Cu (3.58, 0.00, 7.18); Cu (3.62, 1.77, -5.39); Cu (5.39, -1.79, 7.17); Cu (5.38, 0.00, 9.00)

Relaxed (Å):
Cu -4.15 -0.53 4.57
Cu -3.56 1.08 -1.76
Cu -4.48 -1.28 -1.68
Cu -2.40 -2.21 4.66
Cu -5.32 0.34 -0.10
Cu -4.32 -2.51 3.03
Cu -3.09 1.43 3.42
Cu -2.70 -1.07 -3.22
Cu -2.56 -2.95 -1.44
Cu -1.19 0.77 -2.77
Cu -2.21 -0.62 -0.87
Cu -4.05 -1.66 0.66
Cu -4.95 -0.05 2.31
Cu -0.52 -1.75 -2.43
Cu -2.05 -4.63 0.42
Cu -2.09 -3.67 2.78
Cu -0.75 0.48 3.53
Cu -2.09 0.42 5.47
Cu -1.74 -2.34 0.79
Cu -2.69 -0.88 2.60
Cu -1.35 2.32 1.93
Cu -1.05 2.64 4.49
Cu -3.24 0.98 0.88
Cu -0.18 -3.59 -0.82
Cu 0.07 -4.00 1.68
Cu 0.10 -3.50 4.28
Cu -0.39 -1.30 5.46
Cu -1.45 1.86 -0.56
Cu -0.96 0.03 1.17
Cu -0.39 -1.77 2.88
Cu 0.90 2.35 2.96
Cu 0.56 0.96 5.47
Cu 1.41 3.17 5.13
Cu 1.80 -1.82 -1.50
Cu 2.13 -3.59 0.24
Cu 1.67 -1.10 4.40
Cu 0.22 0.02 -0.93
Cu 0.63 -1.79 0.60
Cu 1.97 -2.62 2.52
Cu 2.61 1.19 4.12
Cu 0.79 1.89 0.60
Cu 1.23 0.04 -3.04
Cu 0.70 2.19 -1.85
Cu 2.99 -1.18 0.63
Cu 1.33 -0.03 2.19
Cu 2.49 0.70 -0.85
Cu 3.57 -0.69 2.92
Cu 3.05 1.39 1.52